## Isomers (computed, gas phase, 298.15 K)

### C6H12O3 (±0.19 kcal/mol)

isomer	enthalpy above the lowest of these (kcal/mol)
CO[C@](C)(O)C[C@H]1CO1	0.9
CO[C@](C)(O)C[C@@H]1CO1	0.0

### C15H28N2O3S (±0.3 kcal/mol)

isomer	enthalpy above the lowest of these (kcal/mol)
O=S(=O)(NC1CCCC1)[C@H]1CCN[C@@H]2CCCO[C@@H]2CC1	3.0
O=S(=O)(NC1CCCC1)[C@H]1CCN[C@H]2CCCO[C@H]2CC1	2.9
O=S(=O)(NC1CCCC1)[C@H]1CCN[C@@H]2CCCO[C@H]2CC1	2.0
O=S(=O)(NC1CCCC1)[C@H]1CCN[C@H]2CCCO[C@@H]2CC1	0.0

### C7H8N2S (±0.5 kcal/mol)

isomer	enthalpy above the lowest of these (kcal/mol)
Sc1ncc(C2CC2)cn1	6.8
C=Cc1ncc(SC)cn1	1.8
Sc1ccnc(C2CC2)n1	1.3
C=Cc1cnc(SC)nc1	0.0

### C11H11N3 (±0.2 kcal/mol)

isomer	enthalpy above the lowest of these (kcal/mol)
C(=N/Cc1cnc[nH]1)/c1ccccc1	4.8
C(=N\Cc1cnc[nH]1)/c1ccccc1	0.0

### C12H15F3N2O (±0.8 kcal/mol)

isomer	enthalpy above the lowest of these (kcal/mol)
C[C@H](c1cncc(C(F)(F)F)n1)[C@@H]1CCCCO1	32.6
Nc1cc2c(cc1[C@H](N)OC(F)(F)F)CCCC2	6.5
CC(C)(C)NC(=O)Nc1ccc(C(F)(F)F)cc1	0.0

### C10H21N (±0.2 kcal/mol)

isomer	enthalpy above the lowest of these (kcal/mol)
C[C@H]1CNCC[C@@H]1C(C)(C)C	0.7
C[C@H]1CNCC[C@H]1C(C)(C)C	0.0